Calculated reaction enthalpies from bond strengths (gas phase, 298.15 K, bond dissociation enthalpies in kJ/mol, from a machine-learned potential, ±2 kJ/mol):

CC#Cc1ccc([N+](=O)[O-])[nH]1 + ClCl → CC#Cc1[nH]c([N+](=O)[O-])cc1Cl + Cl; broken C-H in CC#Cc1ccc([N+](=O)[O-])[nH]1 504.7, Cl-Cl in ClCl 242.0; formed C-Cl in CC#Cc1[nH]c([N+](=O)[O-])cc1Cl 424.4, H-Cl in Cl 431.1; ΔH 746.7 - 855.5 = -108.8 kJ/mol